Reaction enthalpies from bond strengths, computed (isolated molecules, 298.15 K, bond dissociation enthalpies in kcal/mol, from a machine-learned potential, ±0.6 kcal/mol)

NC(=O)c1c[nH]c(N)n1 + C (methane) -> CNc1nc(C(N)=O)c[nH]1 + [H][H] (hydrogen); broken N-H in NC(=O)c1c[nH]c(N)n1 84.9, C-H in C (methane) 104.7; formed N-C in CNc1nc(C(N)=O)c[nH]1 66.3, H-H in [H][H] (hydrogen) 104.1; ΔH 189.6 - 170.4 = 19.2 kcal/mol

NC(=O)c1nc(-c2ccccc2)c[nH]1 + C (methane) -> CC(=O)c1nc(-c2ccccc2)c[nH]1 + N (ammonia); broken C-N in NC(=O)c1nc(-c2ccccc2)c[nH]1 105.6, C-H in C (methane) 104.7; formed C-C in CC(=O)c1nc(-c2ccccc2)c[nH]1 90.6, N-H in N (ammonia) 107.2; ΔH 210.3 - 197.8 = 12.5 kcal/mol